Calculated conformers (isolated molecules, atoms numbered as in the SMILES, hydrogens last, from a machine-learned potential, ±0.1 kcal/mol)

**O=C(O)C[C@@H](Br)[C@H]1CO1**

conformer  shape                                                                    energy above the lowest (kcal/mol)
1          O1-C2-O3-H10 -1°; O1-C2-C4-C5 -18°; C2-C4-C5-Br6 167°; C4-C5-C7-C8 97°   0.00
2          O1-C2-O3-H10 -4°; O1-C2-C4-C5 133°; C2-C4-C5-Br6 178°; C4-C5-C7-C8 -24°  0.55
3          O1-C2-O3-H10 0°; O1-C2-C4-C5 -8°; C2-C4-C5-Br6 168°; C4-C5-C7-C8 -137°   0.56
4          O1-C2-O3-H10 0°; O1-C2-C4-C5 31°; C2-C4-C5-Br6 70°; C4-C5-C7-C8 93°      0.72
5          O1-C2-O3-H10 0°; O1-C2-C4-C5 30°; C2-C4-C5-Br6 70°; C4-C5-C7-C8 -138°    1.21

**NC(=O)[C@@H]1CCCCO[C@H]1C(=O)CNc1ccccn1**

conformer  shape                                                                                                                                   energy above the lowest (kcal/mol)
1          H21-N1-C2-O3 174°; N1-C2-C4-C5 -159°; O9-C10-C11-O12 132°; C10-C11-C13-N14 -149°; C11-C13-N14-C15 57°; hydrogen bond N1-H···O12 2.03 Å  0.00
2          H21-N1-C2-O3 13°; N1-C2-C4-C5 -133°; O9-C10-C11-O12 111°; C10-C11-C13-N14 -139°; C11-C13-N14-C15 51°; hydrogen bond N1-H···O12 2.24 Å   0.45
3          H21-N1-C2-O3 13°; N1-C2-C4-C5 -103°; O9-C10-C11-O12 143°; C10-C11-C13-N14 -178°; C11-C13-N14-C15 165°                                   2.40
4          H21-N1-C2-O3 156°; N1-C2-C4-C5 -123°; O9-C10-C11-O12 144°; C10-C11-C13-N14 180°; C11-C13-N14-C15 166°                                   2.70
5          H21-N1-C2-O3 166°; N1-C2-C4-C5 114°; O9-C10-C11-O12 30°; C10-C11-C13-N14 -156°; C11-C13-N14-C15 64°; hydrogen bond N1-H···O9 2.10 Å     4.77